Calculated positions (Å), relaxed positions (Å), forces (eV/Å, ±0.009) and work on the way back, half of force times distance (eV), a distorted molecule. Atoms in the order of the SMILES, hydrogens last

COCCN(C=O)Cc1ccc(C)cc1

atom x y z x0 y0 z0 Fx Fy Fz work
C1 -1.37 2.17 3.71 -1.33 2.28 3.55 1.40 7.62 -5.70 0.90
O2 -0.85 1.71 2.52 -0.77 1.54 2.49 2.24 -3.19 -1.47 0.38
C3 0.56 1.43 2.68 0.62 1.38 2.66 -0.60 -2.75 -1.32 0.06
C4 1.12 0.43 1.47 1.15 0.55 1.51 -2.28 7.02 -1.27 0.36
N5 0.50 -0.80 1.41 0.63 -0.80 1.51 15.38 -1.38 10.67 1.53
C6 1.25 -1.77 2.26 1.28 -1.75 2.24 1.01 4.90 -0.55 0.07
O7 2.24 -1.52 2.94 2.27 -1.55 2.90 -1.11 0.48 -1.06 0.00
C8 -0.51 -1.05 0.80 -0.58 -1.10 0.78 -13.71 -4.66 -6.52 0.66
C9 -0.42 -0.80 -0.65 -0.43 -0.88 -0.71 0.50 -1.92 -4.28 0.20
C10 0.54 -1.72 -1.59 0.50 -1.61 -1.44 -7.25 6.36 6.12 0.95
C11 0.63 -1.46 -2.80 0.64 -1.41 -2.81 0.98 2.41 -8.39 0.11
C12 -0.16 -0.39 -3.55 -0.13 -0.46 -3.48 0.69 -2.88 1.35 0.16
C13 0.02 -0.21 -5.05 0.05 -0.22 -4.95 4.58 -5.56 4.33 0.31
C14 -1.14 0.22 -2.84 -1.06 0.27 -2.74 6.69 -7.44 6.98 0.43
C15 -1.21 0.05 -1.34 -1.21 0.07 -1.37 -1.08 1.18 -1.47 0.03
H16 -1.14 1.67 4.51 -1.17 1.79 4.51 0.86 -2.85 4.61 -0.18
H17 -2.34 2.40 3.38 -2.40 2.37 3.36 -1.96 0.01 0.92 0.05
H18 -0.81 3.28 3.60 -0.90 3.29 3.60 -1.54 -2.01 2.01 0.06
H19 1.10 2.33 2.76 1.11 2.36 2.66 0.73 1.22 -0.49 0.05
H20 0.81 0.89 3.60 0.84 0.88 3.61 -0.60 -0.10 0.01 -0.01
H21 2.17 0.58 1.61 2.24 0.50 1.59 0.63 -1.28 -0.20 0.08
H22 0.82 1.04 0.45 0.89 1.02 0.56 0.79 -1.46 2.25 0.17
H23 0.87 -2.68 2.28 0.80 -2.74 2.16 -2.17 -3.99 -0.40 0.22
H24 -0.97 -2.20 0.93 -0.83 -2.14 0.98 1.58 2.54 -0.04 0.19
H25 -1.37 -0.45 1.15 -1.40 -0.48 1.16 -0.20 -0.03 -0.09 0.00
H26 0.97 -2.20 -0.92 1.11 -2.35 -0.94 4.70 -5.29 4.38 0.68
H27 1.45 -1.99 -3.27 1.36 -1.99 -3.36 -0.28 0.03 -0.95 0.06
H28 -0.72 0.33 -5.27 -0.80 0.31 -5.37 -6.08 4.13 -3.01 0.35
H29 0.90 0.31 -5.10 0.94 0.37 -5.14 2.06 1.21 -0.88 0.10
H30 0.14 -1.21 -5.49 0.16 -1.16 -5.48 -0.41 0.64 -0.35 0.01
H31 -1.64 0.86 -3.23 -1.67 1.01 -3.24 -6.48 7.73 -4.65 0.70
H32 -1.98 0.67 -0.80 -1.93 0.65 -0.81 0.92 -0.68 -0.56 0.03

Sum of the work: 8.71 eV. Energy above the relaxed shape: 8.53 eV